Calculated conformers (isolated molecules, atoms numbered as in the SMILES, hydrogens last, machine-learned potential, ±0.004 eV):

C=C[C@@H](CC)S/C=C\[SiH3]:

| conformer | shape | relative energy (eV) |
| --- | --- | --- |
| 1 | C1-C2-C3-C4 126°; C2-C3-C4-C5 -64°; C2-C3-S6-C7 63°; C3-S6-C7-C8 161° | 0.000 |
| 2 | C1-C2-C3-C4 124°; C2-C3-C4-C5 -65°; C2-C3-S6-C7 63°; C3-S6-C7-C8 173° | 0.004 |
| 3 | C1-C2-C3-C4 -9°; C2-C3-C4-C5 -174°; C2-C3-S6-C7 -66°; C3-S6-C7-C8 -147° | 0.009 |
| 4 | C1-C2-C3-C4 123°; C2-C3-C4-C5 -174°; C2-C3-S6-C7 63°; C3-S6-C7-C8 -180° | 0.023 |
| 5 | C1-C2-C3-C4 122°; C2-C3-C4-C5 62°; C2-C3-S6-C7 66°; C3-S6-C7-C8 157° | 0.043 |

NC(=O)[P@@H]CCF:

| conformer | shape | relative energy (eV) |
| --- | --- | --- |
| 1 | H8-N1-C2-O3 179°; N1-C2-P4-C5 -149°; C2-P4-C5-C6 61°; P4-C5-C6-F7 61° | 0.000 |
| 2 | H8-N1-C2-O3 173°; N1-C2-P4-C5 -150°; C2-P4-C5-C6 62°; P4-C5-C6-F7 179° | 0.014 |
| 3 | H8-N1-C2-O3 -180°; N1-C2-P4-C5 -146°; C2-P4-C5-C6 -172°; P4-C5-C6-F7 -62° | 0.051 |
| 4 | H8-N1-C2-O3 -180°; N1-C2-P4-C5 -152°; C2-P4-C5-C6 -87°; P4-C5-C6-F7 -174° | 0.055 |
| 5 | H8-N1-C2-O3 -161°; N1-C2-P4-C5 -135°; C2-P4-C5-C6 77°; P4-C5-C6-F7 -54° | 0.072 |

CO[C@@H]1CC[C@@H]2[C@@H](S(C)(=O)=O)CC[C@@]2(OC)CC1:

| conformer | shape | relative energy (eV) |
| --- | --- | --- |
| 1 | C1-O2-C3-C4 -80°; C6-C7-S8-C9 -172°; C13-C14-O15-C16 67° | 0.000 |
| 2 | C1-O2-C3-C4 -155°; C6-C7-S8-C9 -173°; C13-C14-O15-C16 70° | 0.017 |
| 3 | C1-O2-C3-C4 -65°; C6-C7-S8-C9 -173°; C13-C14-O15-C16 72° | 0.018 |
| 4 | C1-O2-C3-C4 -159°; C6-C7-S8-C9 -61°; C13-C14-O15-C16 65° | 0.030 |
| 5 | C1-O2-C3-C4 -65°; C6-C7-S8-C9 -60°; C13-C14-O15-C16 71° | 0.048 |

CO[C@@H]1CC[C@@H]2[C@@H](S(C)(=O)=O)CC[C@]2(OC)CC1:

| conformer | shape | relative energy (eV) |
| --- | --- | --- |
| 1 | C1-O2-C3-C4 -68°; C6-C7-S8-C9 -177°; C13-C14-O15-C16 -72° | 0.000 |
| 2 | C1-O2-C3-C4 -167°; C6-C7-S8-C9 -180°; C13-C14-O15-C16 51° | 0.033 |
| 3 | C1-O2-C3-C4 -74°; C6-C7-S8-C9 -61°; C13-C14-O15-C16 -72° | 0.049 |
| 4 | C1-O2-C3-C4 -73°; C6-C7-S8-C9 62°; C13-C14-O15-C16 -173° | 0.058 |
| 5 | C1-O2-C3-C4 -169°; C6-C7-S8-C9 -179°; C13-C14-O15-C16 -180° | 0.065 |